Isomers of C7H13N (computed, isolated molecules, 298.15 K, machine-learned potential, ±0.8 kJ/mol):

| isomer | relative enthalpy (kJ/mol) |
| --- | --- |
| C/C(=C\CN)C1CC1 | 0.0 |
| C/C(=C/CN)C1CC1 | 2.1 |